# Conformers (calculated, isolated molecules, atoms numbered as in the SMILES, hydrogens last, machine-learned potential, ±0.4 kJ/mol)

## NC/C=C\[C@@H](O)CC(=O)O

conformer,shape,energy above the lowest (kJ/mol)
1,H11-N1-C2-C3 -177°; N1-C2-C3-C4 -131°; C3-C4-C5-O6 148°; C4-C5-O6-H18 -177°; C4-C5-C7-C8 -179°; hydrogen bond O6-H···O9 2.10 Å,0.00
2,H11-N1-C2-C3 -65°; N1-C2-C3-C4 -30°; C3-C4-C5-O6 -6°; C4-C5-O6-H18 17°; C4-C5-C7-C8 -68°; hydrogen bond O6-H···N1 1.69 Å; hydrogen bond O10-H···O6 1.89 Å,1.61
3,H11-N1-C2-C3 176°; N1-C2-C3-C4 63°; C3-C4-C5-O6 -4°; C4-C5-O6-H18 -38°; C4-C5-C7-C8 -73°; hydrogen bond O6-H···N1 1.82 Å,2.99
4,H11-N1-C2-C3 56°; N1-C2-C3-C4 90°; C3-C4-C5-O6 -36°; C4-C5-O6-H18 -176°; C4-C5-C7-C8 176°; hydrogen bond O6-H···O9 2.08 Å,3.19
5,H11-N1-C2-C3 -177°; N1-C2-C3-C4 -126°; C3-C4-C5-O6 131°; C4-C5-O6-H18 65°; C4-C5-C7-C8 -63°; hydrogen bond O6-H···O9 2.09 Å,3.55

## NC/C=C/[C@@H](O)CCl

conformer,shape,energy above the lowest (kJ/mol)
1,H9-N1-C2-C3 175°; N1-C2-C3-C4 -6°; C3-C4-C5-O6 -5°; C4-C5-O6-H16 175°; C4-C5-C7-Cl8 177°,0.00
2,H9-N1-C2-C3 -53°; N1-C2-C3-C4 115°; C3-C4-C5-O6 127°; C4-C5-O6-H16 172°; C4-C5-C7-Cl8 -178°,1.75
3,H9-N1-C2-C3 69°; N1-C2-C3-C4 6°; C3-C4-C5-O6 7°; C4-C5-O6-H16 68°; C4-C5-C7-Cl8 -65°,2.68
4,H9-N1-C2-C3 -58°; N1-C2-C3-C4 0°; C3-C4-C5-O6 5°; C4-C5-O6-H16 69°; C4-C5-C7-Cl8 -65°,3.17
5,H9-N1-C2-C3 173°; N1-C2-C3-C4 -7°; C3-C4-C5-O6 127°; C4-C5-O6-H16 172°; C4-C5-C7-Cl8 -178°,3.26

## NC/C=C/[C@@H](O)S

conformer,shape,energy above the lowest (kJ/mol)
1,H8-N1-C2-C3 -60°; N1-C2-C3-C4 0°; C3-C4-C5-O6 -6°; C4-C5-O6-H15 167°; C4-C5-S7-H16 -54°,0.00
2,H8-N1-C2-C3 175°; N1-C2-C3-C4 122°; C3-C4-C5-O6 -6°; C4-C5-O6-H15 168°; C4-C5-S7-H16 -55°,1.33
3,H8-N1-C2-C3 175°; N1-C2-C3-C4 122°; C3-C4-C5-O6 0°; C4-C5-O6-H15 68°; C4-C5-S7-H16 171°,1.36
4,H8-N1-C2-C3 -62°; N1-C2-C3-C4 -116°; C3-C4-C5-O6 1°; C4-C5-O6-H15 71°; C4-C5-S7-H16 170°,1.97
5,H8-N1-C2-C3 66°; N1-C2-C3-C4 -124°; C3-C4-C5-O6 1°; C4-C5-O6-H15 69°; C4-C5-S7-H16 171°,2.01